# Enthalpies of homolysis (calculated, isolated molecules, 298.15 K, ±0.02 eV)

## O=[N+]([O-])c1nc(F)c[nH]1

| bond | radicals formed | enthalpy of homolysis (eV) |
| --- | --- | --- |
| C-N | O=[N+][O-] + Fc1c[nH][c]n1 | 3.188 |
| N-H | O=[N+]([O-])C1=NC(F)=C[N]1 + [H] | 4.204 |
| C-H | O=[N+]([O-])c1nc(F)[c][nH]1 + [H] | 5.332 |
| C-F | O=[N+]([O-])c1n[c]c[nH]1 + [F] | 5.602 |

## Cc1ccnc(C(=O)O)c1

| bond | radicals formed | enthalpy of homolysis (eV) |
| --- | --- | --- |
| C-H | [CH2]c1ccnc(C(=O)O)c1 + [H] | 3.950 |
| C-C | Cc1c[c]ncc1 + O=[C]O | 4.472 |
| C-C | [CH3] + O=C(O)c1c[c]ccn1 | 4.536 |
| C-H | Cc1c[c]nc(C(=O)O)c1 + [H] | 4.731 |
| O-H | Cc1ccnc(C([O])=O)c1 + [H] | 4.896 |
| C-O | Cc1ccnc([C]=O)c1 + [OH] | 4.904 |
| C-H | Cc1[c]cnc(C(=O)O)c1 + [H] | 4.946 |
| C-H | Cc1[c]c(C(=O)O)ncc1 + [H] | 5.016 |

## COCSC

| bond | radicals formed | enthalpy of homolysis (eV) |
| --- | --- | --- |
| C-S | [CH2]OC + C[S] | 3.083 |
| C-S | COC[S] + [CH3] | 3.215 |
| C-O | C[O] + [CH2]SC | 3.436 |
| C-O | [CH3] + CSC[O] | 3.592 |
| C-H | CO[CH]SC + [H] | 4.051 |
| C-H | [CH2]SCOC + [H] | 4.100 |
| C-H | [CH2]OCSC + [H] | 4.203 |